Geometry of C#CC[C@H](C)c1cncc(S[C@H]2CC(C)(C)C[C@H]2C)c1C#C, C20H25NS (calculated, gas phase, Å, at the energy minimum)

47
C#CC[C@H](C)c1cncc(S[C@H]2CC(C)(C)C[C@H]2C)c1C#C C20H25NS
C 1.435 2.052 -2.321
H -4.382 -1.573 -0.187
C -1.624 -1.097 0.617
C 0.978 -2.684 -1.351
C 3.701 -0.079 -0.874
C 1.686 0.701 -2.097
H 3.882 0.908 -0.442
H 4.233 1.858 -2.763
H -0.315 -0.710 2.251
H 2.928 -0.903 -2.686
C -0.759 1.878 -1.740
C -2.091 2.106 1.936
H -2.911 2.613 2.448
H -2.519 1.088 4.408
C 0.602 -0.095 -1.682
C 3.975 0.888 -3.191
H -4.815 -2.438 1.283
H 3.005 -0.599 -0.214
C -3.336 -0.099 1.971
C -2.905 -1.446 1.391
N 0.246 2.640 -2.161
H -0.786 0.953 4.093
C 5.984 -1.451 -0.994
H -3.879 0.461 1.207
C -3.985 -2.185 0.623
H 2.232 2.701 -2.655
S -2.103 -0.354 -0.992
H -1.164 2.622 2.190
H -0.243 0.559 1.044
H -2.251 2.201 0.862
H 3.506 1.055 -4.160
H -1.783 -0.501 4.175
C -0.922 -0.120 1.559
C -1.764 0.538 3.844
C 4.955 -0.826 -0.926
H -1.715 2.364 -1.596
H -2.568 -2.082 2.218
C -2.029 0.638 2.344
H 1.137 -3.727 -1.228
C -0.648 0.510 -1.481
H 4.902 0.340 -3.344
C 3.060 0.096 -2.266
H -1.024 -1.977 0.402
H -3.999 -0.215 2.830
H -3.603 -3.110 0.190
C 0.783 -1.500 -1.492
H 6.891 -2.001 -1.043

Rotational constants (GHz): 0.434, 0.153, 0.146